Geometry and vibrations (computed, gas phase, Å, at the energy minimum)

CCOc1nnc(/N=C/[C@H](C#N)[C@@](CC)(CC=O)c2cnsn2)o1, C14H16N6O3S

40
CCOc1nnc(/N=C/[C@H](C#N)[C@@](CC)(CC=O)c2cnsn2)o1
H 2.531 -6.777 0.875
N -2.159 1.302 -2.403
H -1.410 5.745 -2.124
H -1.221 0.919 1.388
N 1.406 -0.532 -0.533
N 0.473 -3.612 0.882
C 1.914 -5.952 1.219
H 0.528 1.108 1.482
H 0.895 -6.081 0.859
C -0.506 3.782 -1.722
C 1.804 2.097 -1.142
C -0.484 2.825 0.601
H 1.583 -6.713 3.182
H 1.342 -4.971 3.043
N 0.133 -2.298 0.523
H -0.509 1.992 2.584
C 0.372 0.115 -0.899
C -1.555 4.839 -1.509
H 2.985 -5.645 3.055
H -0.621 -0.331 -0.902
H -1.310 3.480 0.873
H 0.426 3.419 0.711
C 1.179 -1.802 -0.045
H -0.530 3.542 -2.791
H -3.229 2.201 0.602
C 0.481 1.528 -1.403
C -1.974 1.857 -1.213
C -0.419 1.639 1.558
O -2.496 4.756 -0.758
H 0.350 1.464 -2.489
C 1.962 -5.803 2.720
O 2.227 -2.668 -0.096
C -3.135 1.800 -0.394
N 2.811 2.625 -0.930
S -3.691 0.756 -2.452
C 1.695 -3.758 0.488
C -0.638 2.493 -0.892
N -4.166 1.207 -0.966
O 2.489 -4.798 0.559
H 0.468 4.249 -1.541

Vibrational wavenumbers, cm⁻¹: 20, 23, 28, 43, 47, 77, 81, 90, 100, 106, 111, 132, 143, 160, 186, 193, 205, 218, 236, 240, 268, 276, 286, 309, 347, 350, 371, 402, 439, 461, 478, 491, 538, 593, 648, 650, 695, 702, 714, 721, 725, 751, 777, 801, 817, 821, 837, 852, 880, 899, 909, 912, 935, 987, 993, 1000, 1010, 1028, 1050, 1061, 1084, 1099, 1107, 1128, 1138, 1160, 1176, 1211, 1238, 1253, 1297, 1300, 1322, 1331, 1338, 1363, 1373, 1384, 1386, 1399, 1407, 1424, 1426, 1427, 1447, 1463, 1495, 1505, 1509, 1511, 1515, 1516, 1522, 1574, 1658, 1696, 1782, 2298, 2937, 3018, 3032, 3045, 3051, 3054, 3062, 3086, 3109, 3112, 3118, 3132, 3135, 3140, 3161, 3243
Zero-point energy: 8.240 eV
Entropy at 298.15 K (vibrations below 60 cm^-1 counted as 60): 684.2 J/(mol K)
Rotational constants (GHz): 0.410, 0.109, 0.096

NCC(=O)c1cccc(Cc2ccccc2)c1, C15H15NO

32
NCC(=O)c1cccc(Cc2ccccc2)c1
C -2.822 -0.182 -0.356
H 0.007 -0.687 -0.197
C -1.558 0.340 1.767
H 2.662 0.649 3.746
H -3.840 -0.546 -2.210
H -2.028 -0.590 2.094
H 1.349 -0.707 -2.081
C 2.687 -1.204 -0.493
C 0.707 0.538 2.866
H 3.109 -3.005 -2.472
C -1.890 2.012 -0.082
C 1.875 -1.595 -1.722
H -3.003 -1.179 0.026
H -3.432 1.731 -3.087
C -3.295 0.174 -1.617
N 2.641 -2.172 -2.805
H 3.390 -1.538 -3.055
C 1.975 -0.604 0.675
C 0.594 -0.409 0.668
C -2.115 0.730 0.423
H 3.792 -0.378 1.777
H 1.099 -2.298 -1.414
C -0.055 0.160 1.763
C -3.066 1.452 -2.110
C 2.723 -0.223 1.791
O 3.890 -1.376 -0.471
H -1.337 2.728 0.513
C -2.363 2.373 -1.337
C 2.087 0.347 2.882
H -1.816 1.098 2.508
H 0.217 0.989 3.720
H -2.183 3.370 -1.713

Vibrational wavenumbers, cm⁻¹: 8, 25, 38, 47, 71, 122, 129, 196, 205, 224, 282, 318, 339, 341, 410, 422, 447, 465, 489, 561, 582, 629, 632, 672, 705, 712, 750, 779, 802, 838, 860, 886, 899, 916, 934, 951, 956, 960, 988, 1006, 1008, 1013, 1016, 1019, 1050, 1098, 1108, 1153, 1172, 1173, 1181, 1197, 1199, 1208, 1233, 1267, 1300, 1335, 1348, 1355, 1364, 1385, 1400, 1461, 1471, 1483, 1491, 1524, 1534, 1631, 1634, 1651, 1655, 1680, 1746, 3035, 3039, 3080, 3081, 3169, 3170, 3170, 3187, 3190, 3194, 3196, 3208, 3213, 3504, 3577
Zero-point energy: 7.200 eV
Entropy at 298.15 K (vibrations below 60 cm^-1 counted as 60): 522.5 J/(mol K)
Rotational constants (GHz): 0.625, 0.315, 0.231

CS(=O)(=O)OCCO, C3H8O4S

16
CS(=O)(=O)OCCO
H 0.265 -2.259 -2.085
O 1.535 -0.699 -1.874
H -0.707 1.217 2.683
H 0.778 1.951 1.991
H -0.806 2.738 1.748
H 1.456 0.234 -1.652
C -0.288 1.790 1.863
O 0.319 -0.359 0.708
S -0.543 0.913 0.369
C 0.103 -1.547 -0.103
O 0.084 1.625 -0.701
H -0.533 -0.691 -1.973
O -1.913 0.540 0.239
C 0.292 -1.291 -1.585
H 0.855 -2.235 0.270
H -0.897 -1.927 0.101

Vibrational wavenumbers, cm⁻¹: 64, 104, 178, 190, 209, 269, 326, 352, 462, 495, 506, 514, 603, 741, 816, 889, 904, 989, 994, 1053, 1106, 1138, 1203, 1256, 1297, 1369, 1385, 1404, 1425, 1434, 1464, 1467, 1492, 1510, 3046, 3075, 3078, 3100, 3158, 3181, 3192, 3789
Zero-point energy: 3.424 eV
Entropy at 298.15 K (vibrations below 60 cm^-1 counted as 60): 385.5 J/(mol K)
Rotational constants (GHz): 3.257, 1.310, 1.220

O=C(O)C/C=C\C(=O)CB(O)O, C6H9BO5

21
O=C(O)C/C=C\C(=O)CB(O)O
H 1.269 -0.517 -2.643
O 0.227 1.014 -0.539
O -3.504 1.218 2.476
H -1.659 -1.971 1.227
H 4.746 0.790 -2.095
C -1.204 -1.092 0.789
H 2.041 -1.531 -1.455
C -0.161 -1.258 -0.038
C 0.555 -0.156 -0.710
O -3.399 -1.017 2.546
C -1.824 0.209 1.177
H -4.233 1.026 3.079
H -2.180 0.758 0.304
C -2.976 0.029 2.129
C 1.689 -0.516 -1.630
O 2.726 1.821 -1.282
B 2.885 0.528 -1.650
H -1.096 0.881 1.633
O 4.096 0.083 -2.084
H 1.812 1.964 -0.997
H 0.191 -2.261 -0.238

Vibrational wavenumbers, cm⁻¹: 15, 26, 43, 74, 89, 112, 187, 224, 290, 329, 349, 420, 440, 463, 496, 530, 590, 617, 642, 656, 719, 775, 790, 808, 885, 890, 940, 947, 1031, 1034, 1069, 1097, 1120, 1145, 1162, 1218, 1250, 1292, 1297, 1390, 1403, 1419, 1435, 1461, 1463, 1658, 1716, 1820, 3018, 3067, 3096, 3112, 3175, 3195, 3679, 3773, 3851
Zero-point energy: 4.327 eV
Entropy at 298.15 K (vibrations below 60 cm^-1 counted as 60): 471.9 J/(mol K)
Rotational constants (GHz): 2.857, 0.315, 0.290

COC(=O)c1cccc(C(=O)NCO)c1, C10H11NO4

26
COC(=O)c1cccc(C(=O)NCO)c1
H -1.070 0.153 0.615
H -2.961 -3.627 0.920
H 2.429 -1.966 -0.666
O 0.403 3.690 -0.241
C -0.080 0.129 0.180
H 0.352 5.700 -0.338
C -0.276 2.582 0.082
C -1.897 -3.762 0.753
H -1.429 -4.161 1.651
C 0.611 -1.062 -0.016
C 1.802 1.371 -0.682
C 0.513 1.344 -0.153
H -1.887 -1.743 0.098
N -1.313 -2.463 0.499
C 0.034 -2.396 0.326
O 0.740 -3.388 0.452
H 2.252 2.318 -0.937
H -0.598 5.011 1.009
C 1.905 -1.030 -0.536
H 3.495 0.199 -1.278
O -1.755 -4.652 -0.321
H -0.813 -4.842 -0.380
C 2.495 0.180 -0.870
C -0.323 4.908 -0.037
H -1.223 4.915 -0.646
O -1.403 2.594 0.514

Vibrational wavenumbers, cm⁻¹: 38, 39, 70, 84, 109, 129, 158, 170, 195, 214, 278, 329, 330, 355, 422, 448, 459, 485, 510, 530, 588, 666, 690, 731, 746, 798, 824, 843, 878, 947, 969, 1001, 1015, 1018, 1035, 1083, 1092, 1110, 1133, 1171, 1185, 1186, 1226, 1266, 1301, 1322, 1340, 1350, 1411, 1447, 1464, 1483, 1496, 1506, 1508, 1512, 1549, 1634, 1656, 1723, 1779, 3068, 3074, 3149, 3152, 3183, 3197, 3202, 3215, 3224, 3648, 3793
Zero-point energy: 5.576 eV
Entropy at 298.15 K (vibrations below 60 cm^-1 counted as 60): 502.5 J/(mol K)
Rotational constants (GHz): 1.302, 0.278, 0.234

OC[C@H]1CC[C@H](OC(F)(F)F)C[C@](/C=N/O)(Sc2ccco2)CC1, C15H20F3NO4S

44
OC[C@H]1CC[C@H](OC(F)(F)F)C[C@](/C=N/O)(Sc2ccco2)CC1
H 1.567 -0.625 0.753
F 3.449 -2.420 1.946
H 3.797 -1.467 -1.721
H -0.055 -1.653 -2.869
C 0.896 -1.360 1.185
N 0.857 1.587 1.853
H -0.189 2.583 0.388
C -3.687 4.118 -0.624
H -2.538 4.002 1.313
H -1.255 -1.537 1.272
C -0.884 0.473 0.621
O -3.808 1.896 -0.842
O 1.516 2.810 2.012
H 1.889 -2.962 0.186
C 0.375 -0.013 -1.585
H 2.188 -1.070 -3.341
C 0.573 -1.482 -1.988
H -3.818 5.166 -0.824
C -4.141 3.090 -1.387
C 0.868 -2.635 0.360
H -0.537 -0.493 2.489
O 1.412 -1.692 2.509
H 2.140 -2.743 -2.754
H 0.182 -3.506 -1.451
H -1.720 -0.445 -1.137
H -4.699 3.048 -2.304
C 2.724 -1.577 2.698
O 2.898 -1.348 -1.413
H 2.170 2.602 2.684
S -2.586 0.836 1.284
C 0.118 -2.530 -0.966
C 2.002 -1.697 -2.463
C -0.028 1.659 0.942
H -1.346 1.246 -1.301
C -0.496 -0.769 1.436
H 1.205 0.316 -0.961
H 0.375 -3.397 0.969
H -0.945 -2.376 -0.767
C -0.964 0.306 -0.902
H 0.450 0.579 -2.499
C -3.114 2.167 0.311
C -3.021 3.515 0.485
F 2.984 -1.849 3.969
F 3.196 -0.351 2.435

Vibrational wavenumbers, cm⁻¹: 19, 26, 38, 48, 49, 61, 71, 95, 98, 121, 136, 151, 173, 201, 218, 222, 227, 246, 255, 268, 290, 297, 329, 337, 365, 382, 414, 418, 420, 429, 465, 488, 491, 526, 529, 556, 612, 622, 631, 663, 677, 694, 742, 760, 786, 810, 836, 844, 859, 891, 897, 898, 906, 923, 944, 961, 966, 974, 988, 1021, 1025, 1038, 1055, 1067, 1078, 1094, 1106, 1142, 1146, 1154, 1161, 1175, 1189, 1194, 1205, 1218, 1244, 1245, 1256, 1275, 1284, 1296, 1305, 1318, 1329, 1340, 1352, 1370, 1385, 1393, 1400, 1407, 1409, 1413, 1443, 1449, 1451, 1483, 1485, 1495, 1497, 1511, 1522, 1525, 1594, 1696, 2995, 3009, 3033, 3037, 3040, 3044, 3047, 3051, 3071, 3092, 3102, 3109, 3110, 3136, 3157, 3259, 3270, 3289, 3833, 3860
Zero-point energy: 9.493 eV
Entropy at 298.15 K (vibrations below 60 cm^-1 counted as 60): 678.5 J/(mol K)
Rotational constants (GHz): 0.353, 0.140, 0.120